## Calculated geometry and vibrations (isolated molecules, Å, at the energy minimum)

### C=C[C@H](O/C=C\Cl)c1cccs1, C9H9ClOS

Vibrational wavenumbers, cm⁻¹: 19, 33, 62, 80, 93, 142, 193, 198, 288, 350, 407, 464, 518, 554, 576, 622, 646, 705, 711, 719, 735, 782, 814, 848, 876, 890, 917, 960, 990, 1002, 1018, 1061, 1100, 1124, 1157, 1212, 1238, 1270, 1317, 1328, 1346, 1379, 1403, 1451, 1477, 1575, 1694, 1702, 3002, 3160, 3175, 3177, 3204, 3226, 3253, 3254, 3260
Zero-point energy: 411 kJ/mol
Entropy at 298.15 K (vibrations below 60 cm^-1 counted as 60): 466.4 J/(mol K)
Rotational constants (GHz): 1.167, 0.411, 0.357

21
C=C[C@H](O/C=C\Cl)c1cccs1 C9H9ClOS
C -0.074 -0.299 0.897
Cl 0.123 2.311 -3.674
H -1.559 1.238 -0.583
C -0.957 2.208 -2.340
H -2.039 -0.872 1.570
H -1.423 0.149 3.926
H -1.053 -1.234 -0.708
H 2.690 -2.419 -1.849
H 0.980 -2.637 -0.137
C -0.077 -0.768 -0.527
C -0.759 0.138 3.076
S 1.295 0.478 1.588
H -1.714 2.971 -2.288
O 0.098 0.309 -1.449
H 1.973 -0.793 -2.380
C -0.866 1.256 -1.415
C -1.091 -0.410 1.806
H 1.008 1.142 3.913
C 1.940 -1.652 -1.728
C 0.503 0.658 3.094
C 1.003 -1.774 -0.791

### C=C[C@H](O/C=C\F)OC(C)=O, C7H9FO3

Vibrational wavenumbers, cm⁻¹: 24, 50, 63, 81, 90, 106, 141, 182, 261, 295, 381, 399, 470, 515, 571, 612, 645, 678, 749, 789, 875, 938, 943, 962, 1003, 1011, 1019, 1040, 1073, 1134, 1163, 1224, 1271, 1294, 1312, 1364, 1384, 1413, 1422, 1479, 1480, 1486, 1707, 1756, 1802, 3067, 3098, 3143, 3152, 3184, 3190, 3206, 3248, 3253
Zero-point energy: 402 kJ/mol
Entropy at 298.15 K (vibrations below 60 cm^-1 counted as 60): 464.8 J/(mol K)
Rotational constants (GHz): 1.184, 0.780, 0.542

20
C=C[C@H](O/C=C\F)OC(C)=O C7H9FO3
H 0.476 0.291 2.676
H -2.525 -0.250 2.268
C -0.444 0.042 2.164
H -0.157 -1.671 -1.344
H -0.197 2.725 -2.648
O 0.640 -1.262 0.558
C 1.711 -2.573 -1.071
H 1.310 2.379 -1.761
C -1.614 0.005 2.793
O 0.151 0.938 0.065
C 0.232 2.500 -1.679
C -0.369 1.236 -1.150
H 1.759 -3.065 -2.028
C -0.317 -0.253 0.711
H -1.692 0.227 3.846
O -1.198 0.566 -1.709
H -1.266 -0.540 0.258
C 0.683 -1.829 -0.683
F 2.774 -2.781 -0.284
H 0.043 3.314 -0.982